Calculated positions (bohr) and forces (hartree/bohr, ±0.00018), distorted molecules. Atoms in the order of the SMILES, hydrogens last

## C#CCCC(=O)/C=C(\O)c1ccc(OC)cc1

Energy above the relaxed shape: 0.0206 hartree

{"atoms": ["C", "C", "C", "C", "C", "O", "C", "C", "O", "C", "C", "C", "C", "O", "C", "C", "C", "H", "H", "H", "H", "H", "H", "H", "H", "H", "H", "H", "H", "H", "H"],
 "positions": [[-9.461, -9.844, 0.051], [-7.499, -9.005, 0.847], [-5.128, -7.936, 1.773], [-4.578, -5.384, 0.554], [-2.138, -4.23, 1.474], [-0.898, -5.292, 3.158], [-1.35, -1.886, 0.342], [0.843, -0.732, 1.08], [2.288, -1.722, 2.875], [1.599, 1.529, -0.086], [0.766, 2.741, -2.149], [1.693, 4.988, -3.091], [3.69, 6.212, -1.871], [4.469, 8.401, -2.943], [6.506, 9.677, -1.768], [4.745, 5.157, 0.296], [3.797, 2.885, 1.221], [-11.188, -10.603, -0.634], [-3.58, -9.236, 1.388], [-5.208, -7.726, 3.819], [-6.109, -4.056, 0.943], [-4.489, -5.566, -1.499], [-2.53, -1.039, -1.084], [1.421, -3.3, 3.42], [-0.757, 1.811, -3.143], [0.915, 5.828, -4.782], [6.015, 10.251, 0.151], [6.865, 11.338, -2.911], [8.194, 8.493, -1.721], [6.284, 6.067, 1.272], [4.615, 2.061, 2.898]],
 "forces": [[-0.0006, -0.0002, -0.0002], [0.0001, -0.0001, 0.0001], [-0.0002, 0.0003, -0.0001], [-0.0002, -0.001, 0.0002], [-0.0012, 0.0017, -0.0012], [0.0006, -0.0003, 0.0005], [-0.0034, -0.0097, 0.0052], [-0.0297, -0.0344, -0.0015], [0.0035, 0.006, -0.0016], [0.112, 0.0637, 0.0683], [-0.0353, -0.0056, -0.036], [0.0101, 0.009, 0.0038], [-0.0096, 0.0008, -0.0117], [0.0001, -0.0008, 0.0009], [0.0007, 0.0, 0.0008], [-0.0045, -0.0159, 0.009], [-0.0385, -0.0171, -0.0288], [0.0005, 0.0002, 0.0002], [0.0002, -0.0002, -0.0001], [0.0, 0.0001, 0.0], [0.0, 0.0002, 0.0], [0.0, -0.0001, -0.0002], [0.0, 0.0004, -0.0004], [-0.001, 0.0006, -0.001], [-0.0027, 0.0041, -0.007], [0.0, -0.0009, 0.0008], [0.0001, 0.0001, -0.0004], [-0.0001, 0.0001, 0.0], [-0.0001, 0.0004, -0.0001], [0.0005, -0.0002, 0.0007], [-0.0014, -0.0012, -0.0004]]}

## Cc1ccc(/C=C\C=C/Cl)cc1

Energy above the relaxed shape: 0.2846 hartree

{"atoms": ["C", "C", "C", "C", "C", "C", "C", "C", "C", "Cl", "C", "C", "H", "H", "H", "H", "H", "H", "H", "H", "H", "H", "H"],
 "positions": [[2.043, -0.386, 6.894], [1.05, -0.536, 4.343], [0.89, 1.458, 2.707], [-0.44, 1.335, 1.046], [-1.202, -0.881, -0.376], [-2.56, -1.118, -2.909], [-2.006, -0.007, -4.899], [0.754, 1.356, -5.415], [1.038, 2.786, -7.358], [-0.91, 2.596, -9.962], [-1.23, -3.134, 1.148], [-0.331, -2.713, 3.541], [2.882, 1.754, 7.38], [0.697, -0.373, 8.456], [3.259, -1.627, 7.584], [1.61, 3.256, 3.452], [-0.92, 2.712, -0.654], [-3.835, -2.401, -2.704], [-2.883, -0.209, -6.349], [2.174, 1.515, -4.234], [2.593, 3.798, -8.224], [-2.329, -4.637, 0.483], [0.142, -4.257, 4.666]],
 "forces": [[-0.02, 0.1241, 0.0327], [-0.0324, -0.0616, -0.007], [0.25, 0.0778, 0.3597], [-0.273, -0.0085, -0.4926], [-0.0254, -0.053, 0.0399], [0.0749, 0.0296, 0.1412], [0.2024, 0.0943, 0.0461], [-0.1285, -0.028, 0.001], [0.0097, 0.0179, -0.0796], [-0.0248, 0.0028, -0.0118], [-0.0028, 0.0799, -0.0291], [0.0544, 0.004, 0.0221], [-0.0124, -0.0553, -0.0212], [-0.0187, -0.0036, -0.0095], [0.0646, -0.0596, 0.0131], [0.0019, -0.0035, -0.006], [0.0177, 0.0063, 0.0519], [-0.0918, -0.0721, 0.0006], [-0.1054, -0.0233, -0.1763], [0.0613, -0.0052, 0.0736], [0.012, -0.0007, 0.0275], [-0.003, -0.0316, -0.002], [-0.0109, -0.0309, 0.0256]]}